**Calculated tautomeric equilibria (isolated molecules, 298.15 K, ±0.019 eV)**

tautomer A: tautomer B; ΔH (A to B) (eV); ΔG (A to B) (eV); B at equilibrium (%)
CC(=O)C(C)(C)CBr: C=C(O)C(C)(C)CBr; 0.467; 0.491; <1
CC(=O)C(C)(C)CC#N: C=C(O)C(C)(C)CC#N; 0.491; 0.525; <1
CC(=O)C(C)(C)CC(C)C: C=C(O)C(C)(C)CC(C)C; 0.513; 0.525; <1
CC(=O)C(C)(C)CC(F)(F)F: C=C(O)C(C)(C)CC(F)(F)F; 0.502; 0.528; <1
CC(=O)C(C)(C)CCN: C=C(O)C(C)(C)CCN; 0.508; 0.539; <1
CC(=O)C(C)(C)CCO: C=C(O)C(C)(C)CCO; 0.587; 0.607; <1
CC(=O)C(C)(C)CF: C=C(O)C(C)(C)CF; 0.480; 0.500; <1
CC(=O)C(C)(C)CO: C=C(O)C(C)(C)CO; 0.550; 0.582; <1
CC(=O)C(C)(C)C[N+](=O)[O-]: C=C(O)C(C)(C)C=[N+]([O-])O; 1.012; 1.047; <1
CC(=O)C(C)(C)C[N+](=O)[O-]: C=C(O)C(C)(C)C[N+](=O)[O-]; 0.514; 0.532; <1
CC(=O)C(C)(C)C[N+](=O)[O-]: CC(=O)C(C)(C)C=[N+]([O-])O; 0.513; 0.502; <1
CC(=O)C(C)(C)Cc1ccccc1: C=C(O)C(C)(C)Cc1ccccc1; 0.488; 0.511; <1
CC(=O)CC(C)(C)Br: CC(O)=CC(C)(C)Br; 0.389; 0.422; <1
CC(=O)CC(C)(C)Br: C=C(O)CC(C)(C)Br; 0.488; 0.528; <1
CC(=O)CC(C)(C)C(=O)O: CC(O)=CC(C)(C)C(=O)O; 0.393; 0.440; <1
CC(=O)CC(C)(C)C(=O)O: C=C(O)CC(C)(C)C(=O)O; 0.455; 0.503; <1